## Binding of pairs of molecules (computed, gas phase, best geometry found, against the relaxed molecules far apart, ±0.1 kcal/mol)

pair	binding energy (kcal/mol)	closest contact
O=C1CCN1 with C=C (ethylene)	3.6	H···C 2.69 Å
N=C(N)CCl with CC=O (acetaldehyde)	7.0	H···O 2.01 Å
C[C@@H](C#N)CF with Nc1ccccc1 (aniline)	7.6	N···H 2.36 Å
C[C@@H](F)[N+](=O)[O-] with COC=O (methyl formate)	5.5	H···O 2.40 Å
C=C (ethylene) with NC=O (formamide)	3.6	H···H 2.56 Å
C#CC(C)=S with CC (ethane)	2.4	H···H 2.63 Å
ClC[C@@H]1CCO1 with CN (methylamine)	5.0	O···H 2.22 Å
NC=O (formamide) with Nc1ccccc1 (aniline)	9.4	H···N 2.10 Å